# Bond strengths, computed (gas phase, 298.15 K, ±1.9 kJ/mol)

## OCCc1cnoc1

bond: radicals formed; bond dissociation enthalpy (kJ/mol)
- C-H: OCCc1[c]onc1 + [H] (hydrogen atom); 496.2
- C-H: OCCc1[c]noc1 + [H] (hydrogen atom); 488.5
- C-C: [CH2]CO + [c]1cnoc1; 468.9
- O-H: [O]CCc1cnoc1 + [H] (hydrogen atom); 442.2
- C-H: O[CH]Cc1cnoc1 + [H] (hydrogen atom); 398.9
- C-O: [OH] (hydroxyl radical) + [CH2]Cc1cnoc1; 398.3
- C-H: OC[CH]c1cnoc1 + [H] (hydrogen atom); 383.0
- C-C: [CH2]O + [CH2]c1cnoc1; 322.3

## OCCc1cnon1

- C-H: OCCc1[c]non1 + [H] (hydrogen atom); 498.4
- C-C: [CH2]CO + [c]1cnon1; 473.3
- O-H: [O]CCc1cnon1 + [H] (hydrogen atom); 443.3
- C-O: [OH] (hydroxyl radical) + [CH2]Cc1cnon1; 399.9
- C-H: O[CH]Cc1cnon1 + [H] (hydrogen atom); 398.3
- C-H: OC[CH]c1cnon1 + [H] (hydrogen atom); 387.0
- C-C: [CH2]O + [CH2]c1cnon1; 329.9

## OCCc1coc(Br)c1

- C-H: OCCc1[c]c(Br)oc1 + [H] (hydrogen atom); 506.0
- C-H: OCCc1[c]oc(Br)c1 + [H] (hydrogen atom); 504.9
- C-C: [CH2]CO + Brc1c[c]co1; 465.7
- O-H: [O]CCc1coc(Br)c1 + [H] (hydrogen atom); 443.0
- C-O: [OH] (hydroxyl radical) + [CH2]Cc1coc(Br)c1; 399.3
- C-H: O[CH]Cc1coc(Br)c1 + [H] (hydrogen atom); 398.4
- C-H: OC[CH]c1coc(Br)c1 + [H] (hydrogen atom); 376.8
- C-Br: OCCc1c[c]oc1 + [Br] (bromine atom); 359.1
- C-C: [CH2]O + [CH2]c1coc(Br)c1; 320.4